Conformers, calculated (gas phase, atoms numbered as in the SMILES, hydrogens last, ±0.1 kcal/mol)

CS[C@H]1C[C@H](C=O)C(=O)O1

conformer: shape | relative energy (kcal/mol)
1: C1-S2-C3-C4 -174°; C4-C5-C6-O7 9° | 0.00
2: C1-S2-C3-C4 173°; C4-C5-C6-O7 2° | 0.78
3: C1-S2-C3-C4 -60°; C4-C5-C6-O7 2° | 1.94
4: C1-S2-C3-C4 -55°; C4-C5-C6-O7 7° | 2.14
5: C1-S2-C3-C4 75°; C4-C5-C6-O7 11° | 3.01

CS[C@H]1C[C@@H](C=O)C(=O)O1

1: C1-S2-C3-C4 174°; C4-C5-C6-O7 -10° | 0.00
2: C1-S2-C3-C4 -59°; C4-C5-C6-O7 -6° | 0.69
3: C1-S2-C3-C4 66°; C4-C5-C6-O7 -12° | 3.45
4: C1-S2-C3-C4 78°; C4-C5-C6-O7 139° | 5.68

CS[C@H]1C[C@H](CN)C(=O)O1

1: C1-S2-C3-C4 -174°; C4-C5-C6-N7 -61°; C5-C6-N7-H20 -78° | 0.00
2: C1-S2-C3-C4 -175°; C4-C5-C6-N7 172°; C5-C6-N7-H20 63° | 0.96
3: C1-S2-C3-C4 -175°; C4-C5-C6-N7 177°; C5-C6-N7-H20 -65° | 1.25
4: C1-S2-C3-C4 -175°; C4-C5-C6-N7 -62°; C5-C6-N7-H20 60° | 1.48
5: C1-S2-C3-C4 -175°; C4-C5-C6-N7 68°; C5-C6-N7-H20 171° | 2.02

CS[C@H]1C[C@@H](CN)C(=O)O1

1: C1-S2-C3-C4 174°; C4-C5-C6-N7 61°; C5-C6-N7-H20 77° | 0.00
2: C1-S2-C3-C4 -61°; C4-C5-C6-N7 61°; C5-C6-N7-H20 -165° | 0.29
3: C1-S2-C3-C4 -177°; C4-C5-C6-N7 -66°; C5-C6-N7-H20 168° | 1.03
4: C1-S2-C3-C4 175°; C4-C5-C6-N7 -177°; C5-C6-N7-H20 65° | 1.05
5: C1-S2-C3-C4 175°; C4-C5-C6-N7 63°; C5-C6-N7-H20 -60° | 1.07

CS[C@H]1C[C@H](CO)C(=O)O1

1: C1-S2-C3-C4 -176°; C4-C5-C6-O7 179°; C5-C6-O7-H20 54°; hydrogen bond O7-H···O9 2.11 Å | 0.00
2: C1-S2-C3-C4 -175°; C4-C5-C6-O7 -61°; C5-C6-O7-H20 -76° | 0.08
3: C1-S2-C3-C4 -175°; C4-C5-C6-O7 63°; C5-C6-O7-H20 177° | 2.06
4: C1-S2-C3-C4 175°; C4-C5-C6-O7 180°; C5-C6-O7-H20 46°; hydrogen bond O7-H···O9 2.15 Å | 2.20
5: C1-S2-C3-C4 77°; C4-C5-C6-O7 -61°; C5-C6-O7-H20 -76° | 2.98

CS[C@H]1C[C@@H](CO)C(=O)O1

1: C1-S2-C3-C4 174°; C4-C5-C6-O7 -179°; C5-C6-O7-H20 -56°; hydrogen bond O7-H···O9 2.11 Å | 0.00
2: C1-S2-C3-C4 175°; C4-C5-C6-O7 62°; C5-C6-O7-H20 74° | 0.45
3: C1-S2-C3-C4 -59°; C4-C5-C6-O7 61°; C5-C6-O7-H20 76° | 0.91
4: C1-S2-C3-C4 -60°; C4-C5-C6-O7 -179°; C5-C6-O7-H20 -55°; hydrogen bond O7-H···O9 2.11 Å | 0.98
5: C1-S2-C3-C4 175°; C4-C5-C6-O7 -64°; C5-C6-O7-H20 -179° | 2.09